Geometry of N#Cc1ccc(C(=O)C(=O)CN)cc1, C10H8N2O2, computed (gas phase, Å, at the energy minimum)

Rotational constants (GHz): 2.171, 0.305, 0.274

22
N#Cc1ccc(C(=O)C(=O)CN)cc1 C10H8N2O2
C 2.158 0.243 -1.370
H 2.404 0.182 -2.420
C 4.531 0.577 -0.874
C 0.842 0.122 -0.946
H -2.827 -1.895 0.541
C 3.171 0.451 -0.434
O -2.064 0.662 -1.017
H -4.756 0.076 -0.452
H -3.478 -0.567 1.448
H 1.305 0.455 2.395
H -4.084 -1.059 -1.379
O -1.074 -0.039 2.133
C 1.561 0.404 1.347
C -2.046 -0.007 -0.009
N -4.360 -0.854 -0.428
H 0.059 -0.022 -1.672
N 5.629 0.677 -1.229
C 0.539 0.202 0.414
C -0.843 0.038 0.943
H 3.667 0.694 1.643
C -3.205 -0.874 0.438
C 2.873 0.533 0.929